Reaction enthalpies from bond strengths (computed, gas phase, 298.15 K, bond dissociation enthalpies in kcal/mol, from a machine-learned potential, ±0.5 kcal/mol)

COCC#CCCO + Cl → COCC#CCCCl + O; broken C-O in COCC#CCCO 96.3, Cl-H in Cl 103.0; formed C-Cl in COCC#CCCCl 85.3, O-H in O 118.6; ΔH 199.3 - 203.9 = -4.6 kcal/mol

COCC#CCN + S → NCC#CCS + CO; broken C-O in COCC#CCN 72.1, S-H in S 90.9; formed C-S in NCC#CCS 61.5, O-H in CO 104.7; ΔH 163.0 - 166.2 = -3.2 kcal/mol